Conformers (calculated, gas phase, atoms numbered as in the SMILES, hydrogens last, from a machine-learned potential, ±0.1 kcal/mol):

C#C[C@@H](O)CC(=O)CSC:

conformer  shape                                                                                                                      relative energy (kcal/mol)
1          C2-C3-O4-H13 -174°; C2-C3-C5-C6 177°; C3-C5-C6-O7 9°; C5-C6-C8-S9 83°; C6-C8-S9-C10 70°; hydrogen bond O4-H···O7 2.09 Å    0.00
2          C2-C3-O4-H13 -171°; C2-C3-C5-C6 178°; C3-C5-C6-O7 0°; C5-C6-C8-S9 -82°; C6-C8-S9-C10 -68°; hydrogen bond O4-H···O7 2.14 Å  0.41
3          C2-C3-O4-H13 -53°; C2-C3-C5-C6 178°; C3-C5-C6-O7 -75°; C5-C6-C8-S9 76°; C6-C8-S9-C10 68°                                   1.16
4          C2-C3-O4-H13 49°; C2-C3-C5-C6 -54°; C3-C5-C6-O7 104°; C5-C6-C8-S9 91°; C6-C8-S9-C10 58°                                    1.43
5          C2-C3-O4-H13 46°; C2-C3-C5-C6 68°; C3-C5-C6-O7 24°; C5-C6-C8-S9 77°; C6-C8-S9-C10 63°                                      1.75

CO/C(CSC)=N\CCl:

conformer  shape                                                                   relative energy (kcal/mol)
1          C1-O2-C3-C4 -10°; O2-C3-C4-S5 -74°; C3-C4-S5-C6 -61°; C3-N7-C8-Cl9 81°  0.00
2          C1-O2-C3-C4 10°; O2-C3-C4-S5 75°; C3-C4-S5-C6 67°; C3-N7-C8-Cl9 78°     0.65
3          C1-O2-C3-C4 6°; O2-C3-C4-S5 76°; C3-C4-S5-C6 65°; C3-N7-C8-Cl9 -175°    0.97
4          C1-O2-C3-C4 17°; O2-C3-C4-S5 73°; C3-C4-S5-C6 -176°; C3-N7-C8-Cl9 77°   3.01
5          C1-O2-C3-C4 -3°; O2-C3-C4-S5 178°; C3-C4-S5-C6 68°; C3-N7-C8-Cl9 81°    3.79

C[C@@]12C[C@@H](C(F)F)[C@@H](C(N)=O)[C@H]1S[C@H]2C(F)(F)F:

conformer  shape                                                                          relative energy (kcal/mol)
1          C3-C4-C5-F6 -66°; C4-C8-C9-N10 141°; C8-C9-N10-H27 -20°; S13-C14-C15-F16 -75°  0.00
2          C3-C4-C5-F6 -171°; C4-C8-C9-N10 -44°; C8-C9-N10-H27 -16°; S13-C14-C15-F16 46°  3.05
3          C3-C4-C5-F6 69°; C4-C8-C9-N10 -68°; C8-C9-N10-H27 176°; S13-C14-C15-F16 165°   4.55
4          C3-C4-C5-F6 -64°; C4-C8-C9-N10 -21°; C8-C9-N10-H27 32°; S13-C14-C15-F16 166°   5.33
5          C3-C4-C5-F6 -59°; C4-C8-C9-N10 -75°; C8-C9-N10-H27 -22°; S13-C14-C15-F16 166°  6.31